**Heats of reaction, calculated (gas phase, 298.15 K, machine-learned potential, ±0.03 eV)**

| reaction | reaction enthalpy (eV) | ΔG (eV) | log10 K |
| --- | --- | --- | --- |
| CC(O)(C#N)c1ccc(Cl)cc1 + methane (C) -> hydrogen cyanide (C#N) + CC(C)(O)c1ccc(Cl)cc1 | 0.212 | 0.205 | -3.5 |
| CC(O)(C#N)c1ccc(Cl)cc1 + chlorine (ClCl) -> N#CC(O)(CCl)c1ccc(Cl)cc1 + hydrogen chloride (Cl) | -1.155 | -1.123 | 19.0 |
| CC(O)(C#N)c1ccc(Cl)cc1 + nitric acid (O[N+](=O)[O-]) -> CC(O)(C#N)c1ccc(Cl)c([N+](=O)[O-])c1 + water (O) | -0.969 | -0.903 | 15.3 |
| CC(O)(C#N)c1ccc(Cl)cc1 + chlorine (ClCl) -> CC(O)(C#N)c1ccc(Cl)c(Cl)c1 + hydrogen chloride (Cl) | -1.165 | -1.133 | 19.2 |
| CC(O)(C#N)c1ccc(Cl)cc1 + water (O) -> CC(O)(C(N)=O)c1ccc(Cl)cc1 | -0.978 | -0.466 | 7.9 |
| CC(O)(C#N)c1ccc(Cl)cc1 -> C=C(C#N)c1ccc(Cl)cc1 + water (O) | 0.320 | -0.170 | 2.9 |
| CC(O)(C#N)c1ccc(Cl)cc1 + nitric acid (O[N+](=O)[O-]) -> CC(O)(C#N)c1ccc(Cl)cc1[N+](=O)[O-] + water (O) | -1.008 | -0.901 | 15.2 |
| CC(O)(C#N)c1ccc(Cl)cc1 + chlorine (ClCl) -> CC(O)(C#N)c1ccc(Cl)cc1Cl + hydrogen chloride (Cl) | -1.111 | -1.057 | 17.9 |